Conformers (computed, gas phase, atoms numbered as in the SMILES, hydrogens last, ±0.4 kJ/mol)

COCc1nc(NO)no1

conformer: shape | relative energy (kJ/mol)
1: C1-O2-C3-C4 71°; O2-C3-C4-N5 -101°; N5-C6-N7-O8 55°; C6-N7-O8-H17 -111° | 0.00
2: C1-O2-C3-C4 -75°; O2-C3-C4-N5 90°; N5-C6-N7-O8 156°; C6-N7-O8-H17 109° | 0.31
3: C1-O2-C3-C4 70°; O2-C3-C4-N5 80°; N5-C6-N7-O8 155°; C6-N7-O8-H17 110° | 1.82
4: C1-O2-C3-C4 69°; O2-C3-C4-N5 77°; N5-C6-N7-O8 53°; C6-N7-O8-H17 -109° | 2.59
5: C1-O2-C3-C4 178°; O2-C3-C4-N5 116°; N5-C6-N7-O8 -156°; C6-N7-O8-H17 -109° | 3.15

C[C@@](CO)(CC(N)=O)c1ncns1

1: C1-C2-C3-O4 170°; C2-C3-O4-H19 57°; C1-C2-C5-C6 -65°; C2-C5-C6-N7 -90°; C5-C6-N7-H22 17°; hydrogen bond O4-H···N10 2.05 Å; hydrogen bond N7-H···O4 2.14 Å | 0.00
2: C1-C2-C3-O4 -56°; C2-C3-O4-H19 -165°; C1-C2-C5-C6 -171°; C2-C5-C6-N7 -94°; C5-C6-N7-H22 172°; hydrogen bond N7-H···N10 2.23 Å | 10.93
3: C1-C2-C3-O4 174°; C2-C3-O4-H19 60°; C1-C2-C5-C6 151°; C2-C5-C6-N7 92°; C5-C6-N7-H22 -25°; hydrogen bond O4-H···N10 2.02 Å; hydrogen bond N7-H···O4 2.14 Å | 12.07
4: C1-C2-C3-O4 46°; C2-C3-O4-H19 60°; C1-C2-C5-C6 -52°; C2-C5-C6-N7 124°; C5-C6-N7-H22 2°; hydrogen bond O4-H···O8 1.81 Å | 13.54

C#CCC(=O)/C=C(\O)c1cccs1

1: C2-C3-C4-O5 -177°; C3-C4-C6-C7 179°; C6-C7-O8-H18 0°; C6-C7-C9-C10 179°; hydrogen bond O8-H···O5 1.62 Å | 0.00
2: C2-C3-C4-O5 178°; C3-C4-C6-C7 -179°; C6-C7-O8-H18 0°; C6-C7-C9-C10 -1°; hydrogen bond O8-H···O5 1.61 Å | 0.95
3: C2-C3-C4-O5 160°; C3-C4-C6-C7 -178°; C6-C7-O8-H18 0°; C6-C7-C9-C10 -3°; hydrogen bond O8-H···O5 1.62 Å | 1.27
4: C2-C3-C4-O5 -2°; C3-C4-C6-C7 179°; C6-C7-O8-H18 0°; C6-C7-C9-C10 -178°; hydrogen bond O8-H···O5 1.64 Å | 6.47

NCC[C@@H](CO)c1cccs1

1: H12-N1-C2-C3 175°; N1-C2-C3-C4 52°; C2-C3-C4-C5 47°; C3-C4-C5-O6 -80°; C4-C5-O6-H21 20°; hydrogen bond O6-H···N1 1.91 Å | 0.00
2: H12-N1-C2-C3 -71°; N1-C2-C3-C4 -62°; C2-C3-C4-C5 173°; C3-C4-C5-O6 59°; C4-C5-O6-H21 70° | 0.18
3: H12-N1-C2-C3 -164°; N1-C2-C3-C4 -58°; C2-C3-C4-C5 179°; C3-C4-C5-O6 -58°; C4-C5-O6-H21 -66° | 6.06
4: H12-N1-C2-C3 -61°; N1-C2-C3-C4 -178°; C2-C3-C4-C5 174°; C3-C4-C5-O6 -61°; C4-C5-O6-H21 -180° | 6.29
5: H12-N1-C2-C3 172°; N1-C2-C3-C4 -63°; C2-C3-C4-C5 174°; C3-C4-C5-O6 -173°; C4-C5-O6-H21 -171° | 8.00

CCc1csc(OC)n1

1: C1-C2-C3-C4 117°; S5-C6-O7-C8 180° | 0.00
2: C1-C2-C3-C4 -1°; S5-C6-O7-C8 -180° | 0.40
3: C1-C2-C3-C4 117°; S5-C6-O7-C8 -1° | 12.35

COc1ccc(C[C@@H](CO)CCO)cc1

1: C1-O2-C3-C4 -1°; C5-C6-C7-C8 107°; C6-C7-C8-C9 176°; C7-C8-C9-O10 69°; C8-C9-O10-H26 78°; hydrogen bond O10-H···O13 2.03 Å | 0.00
2: C1-O2-C3-C4 0°; C5-C6-C7-C8 77°; C6-C7-C8-C9 59°; C7-C8-C9-O10 54°; C8-C9-O10-H26 -174°; hydrogen bond O13-H···O10 1.85 Å | 1.14
3: C1-O2-C3-C4 179°; C5-C6-C7-C8 67°; C6-C7-C8-C9 65°; C7-C8-C9-O10 -164°; C8-C9-O10-H26 67°; hydrogen bond O13-H···O10 1.86 Å | 1.69
4: C1-O2-C3-C4 0°; C5-C6-C7-C8 95°; C6-C7-C8-C9 -59°; C7-C8-C9-O10 83°; C8-C9-O10-H26 -64° | 10.53
5: C1-O2-C3-C4 -1°; C5-C6-C7-C8 -104°; C6-C7-C8-C9 59°; C7-C8-C9-O10 65°; C8-C9-O10-H26 -175° | 11.26